# Calculated tautomers (isolated molecules, 298.15 K, from a machine-learned potential, ±0.3 kcal/mol)

tautomer A: tautomer B; ΔH (A to B) (kcal/mol); ΔG (A to B) (kcal/mol); B at equilibrium (%)
[N-]=[N+]=CC(O)=CBr: [N-]=[N+]=CC(=O)CBr; -13.7; -13.9; >99
C=C(S)Cl: CC(=S)Cl; -6.3; -6.3; >99
O=Cc1cc(=S)[nH]o1: O=Cc1cc(S)no1; -11.5; -11.7; >99